Computed geometry (gas phase, Å, at the energy minimum)

**CN(CCO)c1ccc(C[C@@H](NO)c2ccccc2)c2cn[nH]c12, C18H22N4O2**

Rotational constants (GHz): 0.387, 0.148, 0.123

46
CN(CCO)c1ccc(C[C@@H](NO)c2ccccc2)c2cn[nH]c12
C -0.97 1.82 1.95
C 0.55 -0.16 1.52
H -3.10 -0.54 -2.49
O 3.63 -3.72 -0.08
C -3.71 2.63 -1.46
N 2.92 -1.06 -1.23
H 2.94 -0.07 -3.11
C 1.97 -0.32 -0.49
H -0.29 -0.89 3.49
H 0.24 2.61 -0.36
H 1.85 1.41 -1.74
C 0.35 -1.02 2.64
C -2.77 0.20 -0.50
H -3.94 1.62 -3.35
H -0.72 1.78 3.02
C 0.07 1.12 1.14
H 1.60 -2.67 -1.11
H 2.45 -2.70 1.11
H -4.23 1.43 2.46
H 3.27 -4.34 -2.02
N 1.09 -2.11 2.54
C 3.54 -3.44 -1.47
H -2.28 0.11 2.03
H 4.41 -0.96 -2.67
N 1.77 -2.00 1.38
C -2.84 1.30 0.36
C 1.51 0.94 -0.83
N -3.32 1.83 2.66
H 4.05 0.57 -1.87
C 3.61 -0.33 -2.28
C 1.48 -0.84 0.73
C 2.48 -2.38 -1.67
O -3.04 1.38 4.00
H -2.40 -0.75 -0.13
H -2.94 2.20 4.48
C -3.16 0.31 -1.83
C -3.31 2.51 -0.14
H -1.04 2.87 1.66
C -2.35 1.17 1.78
H 2.20 -2.35 -2.73
C 0.58 1.64 -0.03
H -3.36 3.37 0.52
H 4.51 -3.08 -1.84
C -3.64 1.53 -2.31
H -4.08 3.58 -1.84
H 4.44 -4.20 0.10

**CN(CCO)c1ccncc1/C=N/[C@@H]1C[C@@](F)(P(C)C)[C@@H]1Br, C15H22BrFN3OP**

Rotational constants (GHz): 0.316, 0.151, 0.115

44
CN(CCO)c1ccncc1/C=N/[C@@H]1C[C@@](F)(P(C)C)[C@@H]1Br
H -0.37 5.34 -0.12
H 0.99 -6.10 -0.69
P -0.21 3.89 1.81
H -2.40 1.93 1.88
H -1.25 -0.75 0.09
C 0.66 -5.11 -0.41
C 0.04 -3.68 1.22
H 0.74 -4.39 -2.42
Br 1.68 0.62 3.49
C -0.44 4.27 0.02
O -1.33 0.65 -1.92
C -1.57 1.34 1.49
N 0.45 -4.90 0.89
H -0.66 -3.06 -3.56
H 0.50 1.52 -1.90
C -0.07 1.25 3.00
C -0.16 -2.63 0.32
C 0.74 -0.60 -1.74
C 0.52 -4.14 -1.40
N -0.56 -1.00 2.03
H 1.79 5.24 1.88
H -1.43 3.94 -0.29
C 1.60 4.18 1.97
H 1.93 3.85 2.95
F 0.68 1.58 0.73
C 0.03 -2.23 -3.38
C -1.14 0.24 2.50
H -0.17 -3.50 2.27
H -0.45 1.82 3.84
C 0.11 -2.85 -1.04
C 0.03 0.62 -2.31
H 0.88 -0.48 -0.67
C -0.71 -1.35 0.82
H 0.12 0.66 -3.40
H -0.27 -1.40 -4.01
C -0.22 2.05 1.69
H 0.31 3.77 -0.59
H 1.04 -2.54 -3.68
H -1.87 -0.02 3.26
H 2.16 3.64 1.20
N -0.04 -1.82 -1.99
H -1.77 1.07 0.45
H -1.65 -0.25 -2.05
H 1.73 -0.69 -2.20

**CN(CCO)c1ccncc1/C=N\[C@@H]1C[C@@](F)(P(C)C)[C@@H]1Br, C15H22BrFN3OP**

Rotational constants (GHz): 0.267, 0.171, 0.145

44
CN(CCO)c1ccncc1/C=N\[C@@H]1C[C@@](F)(P(C)C)[C@@H]1Br
H -2.23 0.47 2.79
H 2.71 -0.97 -3.26
H 4.26 1.70 -2.17
N 0.24 -1.22 2.37
C -3.37 -1.83 -1.09
H -1.46 1.57 -1.13
C -2.92 -0.56 -0.77
O 0.46 2.71 0.51
H 2.14 0.61 -3.83
H 0.49 0.33 1.02
C 2.39 -0.67 1.11
N -3.19 -2.91 -0.34
H 0.06 -1.28 -0.88
H 2.90 0.24 1.41
H -1.38 -2.03 3.25
H -0.88 3.84 -0.60
H -0.84 1.55 2.59
C 0.84 -0.69 1.18
H 4.62 0.01 -1.76
H -1.21 3.62 1.11
H -2.79 2.38 -0.29
H 4.40 1.22 -0.48
C -1.78 1.97 -0.17
H -3.94 -1.97 -2.01
Br 3.22 -2.11 2.07
C 2.25 -0.98 -0.40
C 4.07 0.90 -1.46
H -3.17 0.27 -1.42
C 0.83 -1.49 -0.15
H -2.31 -3.61 1.38
H -2.49 2.14 2.30
C 2.01 -0.16 -3.07
C -1.82 1.28 2.19
F 3.13 -1.90 -0.92
C -1.92 -1.52 1.18
P 2.27 0.57 -1.42
C -2.48 -2.72 0.77
H 0.85 2.26 -0.26
C -0.85 3.12 0.21
N -1.75 0.89 0.80
H 0.99 -0.54 -3.16
C -2.19 -0.36 0.41
C -0.99 -1.57 2.33
H 0.86 -2.56 0.06

**CN(CCO)c1nnsn1, C4H8N4OS**

Rotational constants (GHz): 2.470, 0.719, 0.637

18
CN(CCO)c1nnsn1
C 0.98 0.98 -0.40
C -1.40 1.06 -0.64
N -0.23 0.72 0.14
H 0.73 -1.84 0.21
H -2.28 0.92 -0.01
N 1.15 1.69 -1.51
H -1.23 -2.83 -0.50
O -1.32 -1.95 -0.13
N 2.13 0.53 0.23
H 0.46 -0.07 1.94
S 2.75 1.80 -1.72
C -0.33 -0.27 1.21
H -1.29 -0.12 1.69
H -0.24 -2.36 1.61
H -1.50 0.42 -1.52
H -1.34 2.10 -0.95
C -0.22 -1.70 0.74
N 3.19 0.92 -0.40

**CN(CCSc1cncnn1)[C@@H]1CCSNC[C@@H]1Cc1cnsn1, C14H21N7S3**

Rotational constants (GHz): 0.266, 0.128, 0.096

45
CN(CCSc1cncnn1)[C@@H]1CCSNC[C@@H]1Cc1cnsn1
C -0.04 1.49 2.44
C -2.25 0.24 -1.54
H 0.24 -0.19 1.26
H -1.22 -0.79 0.01
N 2.62 -1.72 1.67
H 0.46 0.88 3.19
N -1.31 -2.41 -2.09
H -4.41 -3.70 -2.12
H -1.11 1.31 2.57
S 2.37 -3.29 2.00
H 0.04 3.11 3.83
S 1.96 3.45 2.54
C -0.96 2.52 -0.21
N 1.93 3.48 0.84
H 3.45 2.22 0.04
C -1.35 -4.65 -2.53
C 2.27 -0.15 -0.20
C 2.18 -1.50 0.43
H -1.77 2.75 0.51
H 2.41 0.84 1.68
C -1.60 0.21 -0.17
H -2.37 0.42 0.59
H 1.62 -0.13 -1.08
H 1.22 -2.74 -1.16
N 1.69 -3.75 0.60
H -0.78 -5.54 -2.74
H -2.76 1.18 -1.74
H 3.30 0.00 -0.55
H -1.51 0.07 -2.32
C 0.37 0.88 1.08
H -0.14 3.21 -0.03
C 1.87 0.99 0.74
C 1.65 -2.67 -0.17
C 2.36 2.29 0.12
H -0.37 3.64 2.21
H 2.37 4.32 0.50
C -3.33 -3.66 -2.19
C 0.24 2.95 2.77
S -3.55 -1.00 -1.70
C -2.63 -2.45 -2.01
N -2.69 -4.78 -2.45
H 1.97 2.37 -0.90
N -0.49 1.15 -0.09
N -0.65 -3.54 -2.37
H -1.34 2.69 -1.21

**CN(CCSc1cncnn1)[C@@H]1CCSNC[C@H]1Cc1cnsn1, C14H21N7S3**

Rotational constants (GHz): 0.266, 0.099, 0.095

45
CN(CCSc1cncnn1)[C@@H]1CCSNC[C@H]1Cc1cnsn1
N 2.05 1.46 -3.82
H -0.53 -3.21 -1.33
H 1.37 -0.98 1.13
H -2.31 -0.93 -1.68
C -1.17 1.60 -2.17
H -0.89 -2.08 1.58
N -0.20 -0.36 3.13
H 1.39 -1.80 5.71
H -0.73 2.41 -2.77
H 0.09 -2.17 -2.61
H 1.95 0.54 -1.16
H -1.80 3.16 -0.95
C 1.05 -1.88 0.59
S 0.69 -2.88 3.14
C -1.89 -0.86 -0.67
H -1.95 1.14 -2.78
C -0.07 0.58 -1.86
N -0.39 0.84 3.69
H 0.10 -0.01 -2.76
C -2.78 0.00 0.21
C 1.83 2.04 -2.65
N 0.57 -1.47 -0.71
S -3.29 1.54 -0.56
H -1.91 -1.87 -0.26
H -2.29 0.21 1.16
H -0.17 -3.62 1.10
H 2.13 4.08 -1.80
N 2.72 3.85 -3.79
H -3.73 -0.51 0.41
C 0.04 -2.62 1.48
C 0.04 1.03 4.92
C 1.24 1.29 -1.50
C 0.88 -1.04 5.14
C 0.42 -1.29 3.83
N -1.75 2.16 -0.95
H -0.25 0.16 0.23
H 1.92 -2.51 0.46
H 1.20 -3.18 -1.70
H 1.06 1.98 -0.68
C 0.31 -2.56 -1.62
N 0.69 0.13 5.70
H -0.13 2.01 5.34
S 2.69 2.58 -4.81
C 2.22 3.41 -2.64
C -0.42 -0.38 -0.71